Conformers of COC(=O)CC(=O)C[C@H](O)c1ccccc1, calculated (gas phase, atoms numbered as in the SMILES, hydrogens last, machine-learned potential, ±0.1 kcal/mol)

conformer: shape | ΔE (kcal/mol)
1: C1-O2-C3-O4 -4°; O2-C3-C5-C6 -85°; C3-C5-C6-O7 3°; C5-C6-C8-C9 -173°; C6-C8-C9-O10 -62°; hydrogen bond O10-H···O7 2.09 Å | 0.00
2: C1-O2-C3-O4 1°; O2-C3-C5-C6 -180°; C3-C5-C6-O7 -121°; C5-C6-C8-C9 110°; C6-C8-C9-O10 65°; hydrogen bond O10-H···O7 2.01 Å | 0.03
3: C1-O2-C3-O4 2°; O2-C3-C5-C6 84°; C3-C5-C6-O7 -114°; C5-C6-C8-C9 -143°; C6-C8-C9-O10 -170° | 0.08
4: C1-O2-C3-O4 0°; O2-C3-C5-C6 147°; C3-C5-C6-O7 -73°; C5-C6-C8-C9 -61°; C6-C8-C9-O10 -61°; hydrogen bond O10-H···O4 1.93 Å | 0.57
5: C1-O2-C3-O4 1°; O2-C3-C5-C6 -38°; C3-C5-C6-O7 126°; C5-C6-C8-C9 -109°; C6-C8-C9-O10 -178° | 1.57